A relaxed molecule: calculated positions (Å); atoms in the order of the SMILES, hydrogens last

CO[SiH2][SiH3]:

atom x y z
C1 0.46 -1.07 -1.97
O2 0.06 -0.07 -1.05
Si3 0.12 -0.34 0.57
Si4 -0.65 1.59 1.62
H5 1.51 -1.34 -1.83
H6 -0.15 -1.97 -1.86
H7 0.33 -0.68 -2.97
H8 1.50 -0.66 0.99
H9 -0.72 -1.51 0.93
H10 -0.61 1.40 3.08
H11 0.21 2.75 1.27
H12 -2.04 1.89 1.21

Bonds of each atom but hydrogen, with their lengths:
C1: O2 1.42, H5 1.09, H6 1.09, H7 1.08
O2: C1 1.42, Si3 1.64
Si3: O2 1.64, Si4 2.33, H8 1.48, H9 1.48
Si4: Si3 2.33, H10 1.47, H11 1.49, H12 1.48